Computed binding of pairs of molecules (isolated molecules, best geometry found, against the relaxed molecules far apart, machine-learned potential, ±0.1 kcal/mol)

pair	binding energy (kcal/mol)	closest contact
O/N=C(/O)C[SiH3] with CN(C)C (trimethylamine)	12.5	H···N 1.70 Å